Conformers (calculated, gas phase, atoms numbered as in the SMILES, hydrogens last, ±0.4 kJ/mol):

**C[Si](C)(C)[C@H]1C=C1C(N)=O**

conformer,shape,energy above the lowest (kJ/mol)
1,C1-Si2-C5-C6 -149°; C6-C7-C8-N9 180°; C7-C8-N9-H22 8°,0.00
2,C1-Si2-C5-C6 90°; C6-C7-C8-N9 -33°; C7-C8-N9-H22 -9°,0.75

**CC(=O)OC1=C[C@H]1F**

conformer,shape,energy above the lowest (kJ/mol)
1,C1-C2-O4-C5 -178°; C2-O4-C5-C6 0°,0.00
2,C1-C2-O4-C5 172°; C2-O4-C5-C6 166°,3.74
3,C1-C2-O4-C5 3°; C2-O4-C5-C6 -172°,15.09

**C=C(C)C[C@](N)(O)c1ccc([N+](=O)[O-])cc1**

conformer,shape,energy above the lowest (kJ/mol)
1,C1-C2-C4-C5 -91°; C2-C4-C5-N6 175°; C4-C5-N6-H24 179°; C4-C5-O7-H26 -37°; C4-C5-C8-C9 112°,0.00
2,C1-C2-C4-C5 -94°; C2-C4-C5-N6 59°; C4-C5-N6-H24 -180°; C4-C5-O7-H26 -180°; C4-C5-C8-C9 -90°,3.32
3,C1-C2-C4-C5 89°; C2-C4-C5-N6 -67°; C4-C5-N6-H24 47°; C4-C5-O7-H26 77°; C4-C5-C8-C9 -98°,7.13
4,C1-C2-C4-C5 89°; C2-C4-C5-N6 61°; C4-C5-N6-H24 60°; C4-C5-O7-H26 55°; C4-C5-C8-C9 114°,8.34
5,C1-C2-C4-C5 109°; C2-C4-C5-N6 -178°; C4-C5-N6-H24 166°; C4-C5-O7-H26 78°; C4-C5-C8-C9 -69°,10.90

**OCc1c[nH]c(Cl)c1**

conformer,shape,energy above the lowest (kJ/mol)
1,H9-O1-C2-C3 -47°; O1-C2-C3-C4 -58°,0.00
2,H9-O1-C2-C3 -172°; O1-C2-C3-C4 -117°,2.45
3,H9-O1-C2-C3 177°; O1-C2-C3-C4 -57°,5.75

**CN(C[SiH3])C(=O)CS(C)(=O)=O**

conformer,shape,energy above the lowest (kJ/mol)
1,C1-N2-C3-Si4 -88°; C1-N2-C5-O6 173°; N2-C5-C7-S8 90°; C5-C7-S8-C9 65°,0.00
2,C1-N2-C3-Si4 -88°; C1-N2-C5-O6 173°; N2-C5-C7-S8 90°; C5-C7-S8-C9 61°,0.05
3,C1-N2-C3-Si4 -94°; C1-N2-C5-O6 -173°; N2-C5-C7-S8 -89°; C5-C7-S8-C9 -65°,2.15
4,C1-N2-C3-Si4 -92°; C1-N2-C5-O6 -1°; N2-C5-C7-S8 97°; C5-C7-S8-C9 62°,2.44
5,C1-N2-C3-Si4 -58°; C1-N2-C5-O6 1°; N2-C5-C7-S8 -92°; C5-C7-S8-C9 -60°,3.42

**Cc1ccc(C(F)F)c(N(C)COc2nnon2)c1**

conformer,shape,energy above the lowest (kJ/mol)
1,C4-C5-C6-F7 -102°; C5-C9-N10-C11 132°; C9-N10-C12-O13 -71°; N10-C12-O13-C14 -180°; C12-O13-C14-N15 -179°,0.00
2,C4-C5-C6-F7 -102°; C5-C9-N10-C11 133°; C9-N10-C12-O13 -66°; N10-C12-O13-C14 -88°; C12-O13-C14-N15 -24°,6.50
3,C4-C5-C6-F7 -101°; C5-C9-N10-C11 134°; C9-N10-C12-O13 -72°; N10-C12-O13-C14 178°; C12-O13-C14-N15 2°,6.60
4,C4-C5-C6-F7 -93°; C5-C9-N10-C11 -86°; C9-N10-C12-O13 75°; N10-C12-O13-C14 94°; C12-O13-C14-N15 12°,8.68
5,C4-C5-C6-F7 -100°; C5-C9-N10-C11 137°; C9-N10-C12-O13 -70°; N10-C12-O13-C14 -127°; C12-O13-C14-N15 -14°,9.74